Computed bonds broken and formed (isolated molecules, 298.15 K, bond dissociation enthalpies in kJ/mol, machine-learned potential, ±2 kJ/mol):

CSN1C=CC=CC1 + ammonia, N → NN1C=CC=CC1 + methanethiol, CS: ΔH 82 kJ/mol
  broken: N-S in CSN1C=CC=CC1 175, N-H in ammonia, N 449
  formed: N-N in NN1C=CC=CC1 182, S-H in methanethiol, CS 360

CC(=O)COC(=O)NCCc1ccccc1 + hydrogen bromide, Br → CC(=O)Br + COC(=O)NCCc1ccccc1: ΔH 9 kJ/mol
  broken: C-C in CC(=O)COC(=O)NCCc1ccccc1 348, Br-H in hydrogen bromide, Br 365
  formed: C-Br in CC(=O)Br 290, C-H in COC(=O)NCCc1ccccc1 414